**Bonds broken and formed (calculated, gas phase, 298.15 K, bond dissociation enthalpies in kJ/mol, ±1.8 kJ/mol)**

CC(N)CCN + methane (C) → methylamine (CN) + CCCCN
Broken: N-C in CC(N)CCN 360, C-H in methane (C) 438
Formed: N-C in methylamine (CN) 352, C-H in CCCCN 411
ΔH = 798 - 763 = 35 kJ/mol